Effects of one substituent (computed, gas phase, 298.15 K, ±2 kJ/mol)

Bond dissociation enthalpy

substituent: molecule; product; bond dissociation enthalpy (kJ/mol)
cyclopropyl: O=C(NCC1CC1)c1cccc(O)c1; O=C(N[CH]C1CC1)c1cccc(O)c1 + [H]; 384
trifluoromethyl: O=C(NCC(F)(F)F)c1cccc(O)c1; O=C(N[CH]C(F)(F)F)c1cccc(O)c1 + [H]; 397
acetoxy: CC(=O)OCNC(=O)c1cccc(O)c1; CC(=O)O[CH]NC(=O)c1cccc(O)c1 + [H]; 409
mercapto: O=C(NCS)c1cccc(O)c1; O=C(N[CH]S)c1cccc(O)c1 + [H]; 384
tert-butyl: CC(C)(C)CNC(=O)c1cccc(O)c1; CC(C)(C)[CH]NC(=O)c1cccc(O)c1 + [H]; 393
methoxy: COCNC(=O)c1cccc(O)c1; CO[CH]NC(=O)c1cccc(O)c1 + [H]; 394
benzyl: O=C(NCCc1ccccc1)c1cccc(O)c1; O=C(N[CH]Cc1ccccc1)c1cccc(O)c1 + [H]; 392
aminomethyl: NCCNC(=O)c1cccc(O)c1; NC[CH]NC(=O)c1cccc(O)c1 + [H]; 384
formyl: O=CCNC(=O)c1cccc(O)c1; O=C[CH]NC(=O)c1cccc(O)c1 + [H]; 333
ethyl: CCCNC(=O)c1cccc(O)c1; CC[CH]NC(=O)c1cccc(O)c1 + [H]; 388
carbamoyl: NC(=O)CNC(=O)c1cccc(O)c1; NC(=O)[CH]NC(=O)c1cccc(O)c1 + [H]; 353
methylthio: CSCNC(=O)c1cccc(O)c1; CS[CH]NC(=O)c1cccc(O)c1 + [H]; 384
bromo: O=C(NCBr)c1cccc(O)c1; O=C(N[CH]Br)c1cccc(O)c1 + [H]; 399
isopropyl: CC(C)CNC(=O)c1cccc(O)c1; CC(C)[CH]NC(=O)c1cccc(O)c1 + [H]; 393
methoxycarbonyl: COC(=O)CNC(=O)c1cccc(O)c1; COC(=O)[CH]NC(=O)c1cccc(O)c1 + [H]; 351
H: CNC(=O)c1cccc(O)c1; [CH2]NC(=O)c1cccc(O)c1 + [H]; 390
cyano: N#CCNC(=O)c1cccc(O)c1; N#C[CH]NC(=O)c1cccc(O)c1 + [H]; 352
nitro: O=C(NC[N+](=O)[O-])c1cccc(O)c1; O=C(N[CH][N+](=O)[O-])c1cccc(O)c1 + [H]; 369
acetamido: CC(=O)NCNC(=O)c1cccc(O)c1; CC(=O)N[CH]NC(=O)c1cccc(O)c1 + [H]; 382
hydroxymethyl: O=C(NCCO)c1cccc(O)c1; O=C(N[CH]CO)c1cccc(O)c1 + [H]; 396
hydroxy: O=C(NCO)c1cccc(O)c1; O=C(N[CH]O)c1cccc(O)c1 + [H]; 387
vinyl: C=CCNC(=O)c1cccc(O)c1; C=C[CH]NC(=O)c1cccc(O)c1 + [H]; 334
amino: NCNC(=O)c1cccc(O)c1; N[CH]NC(=O)c1cccc(O)c1 + [H]; 389
chloro: O=C(NCCl)c1cccc(O)c1; O=C(N[CH]Cl)c1cccc(O)c1 + [H]; 395
ethynyl: C#CCNC(=O)c1cccc(O)c1; C#C[CH]NC(=O)c1cccc(O)c1 + [H]; 343
fluoro: O=C(NCF)c1cccc(O)c1; O=C(N[CH]F)c1cccc(O)c1 + [H]; 412
methyl: CCNC(=O)c1cccc(O)c1; C[CH]NC(=O)c1cccc(O)c1 + [H]; 390
dimethylamino: CN(C)CNC(=O)c1cccc(O)c1; CN(C)[CH]NC(=O)c1cccc(O)c1 + [H]; 386
methylsulfonyl: CS(=O)(=O)CNC(=O)c1cccc(O)c1; CS(=O)(=O)[CH]NC(=O)c1cccc(O)c1 + [H]; 388
carboxy: O=C(O)CNC(=O)c1cccc(O)c1; O=C(O)[CH]NC(=O)c1cccc(O)c1 + [H]; 350
phenyl: O=C(NCc1ccccc1)c1cccc(O)c1; O=C(N[CH]c1ccccc1)c1cccc(O)c1 + [H]; 343

acetyl: CC(=O)CCCCC(=O)O; CC(=O)[CH]CCCC(=O)O + [H]; 383
methoxy: COCCCCC(=O)O; CO[CH]CCCC(=O)O + [H]; 397
mercapto: O=C(O)CCCCS; O=C(O)CCC[CH]S + [H]; 395
H: CCCCC(=O)O; [CH2]CCCC(=O)O + [H]; 424
hydroxy: O=C(O)CCCCO; O=C(O)CCC[CH]O + [H]; 395
amino: NCCCCC(=O)O; N[CH]CCCC(=O)O + [H]; 382
carboxy: O=C(O)CCCCC(=O)O; O=C(O)[CH]CCCC(=O)O + [H]; 389
tert-butyl: CC(C)(C)CCCCC(=O)O; CC(C)(C)[CH]CCCC(=O)O + [H]; 413
benzyl: O=C(O)CCCCCc1ccccc1; O=C(O)CCC[CH]Cc1ccccc1 + [H]; 415
cyclopropyl: O=C(O)CCCCC1CC1; O=C(O)CCC[CH]C1CC1 + [H]; 407
isopropyl: CC(C)CCCCC(=O)O; CC(C)[CH]CCCC(=O)O + [H]; 415
vinyl: C=CCCCCC(=O)O; C=C[CH]CCCC(=O)O + [H]; 358
ethynyl: C#CCCCCC(=O)O; C#C[CH]CCCC(=O)O + [H]; 374
fluoro: O=C(O)CCCCF; O=C(O)CCC[CH]F + [H]; 417
aminomethyl: NCCCCCC(=O)O; NC[CH]CCCC(=O)O + [H]; 416
trifluoromethyl: O=C(O)CCCCC(F)(F)F; O=C(O)CCC[CH]C(F)(F)F + [H]; 428
methyl: CCCCCC(=O)O; C[CH]CCCC(=O)O + [H]; 414
acetoxy: CC(=O)OCCCCC(=O)O; CC(=O)O[CH]CCCC(=O)O + [H]; 403
phenyl: O=C(O)CCCCc1ccccc1; O=C(O)CCC[CH]c1ccccc1 + [H]; 368
methylthio: CSCCCCC(=O)O; CS[CH]CCCC(=O)O + [H]; 387
acetamido: CC(=O)NCCCCC(=O)O; CC(=O)N[CH]CCCC(=O)O + [H]; 381
hydroxymethyl: O=C(O)CCCCCO; O=C(O)CCC[CH]CO + [H]; 407
cyano: N#CCCCCC(=O)O; N#C[CH]CCCC(=O)O + [H]; 386
nitro: O=C(O)CCCC[N+](=O)[O-]; O=C(O)CCC[CH][N+](=O)[O-] + [H]; 404
chloro: O=C(O)CCCCCl; O=C(O)CCC[CH]Cl + [H]; 408
ethyl: CCCCCCC(=O)O; CC[CH]CCCC(=O)O + [H]; 412
methylsulfonyl: CS(=O)(=O)CCCCC(=O)O; CS(=O)(=O)[CH]CCCC(=O)O + [H]; 412
formyl: O=CCCCCC(=O)O; O=C[CH]CCCC(=O)O + [H]; 379
carbamoyl: NC(=O)CCCCC(=O)O; NC(=O)[CH]CCCC(=O)O + [H]; 392
dimethylamino: CN(C)CCCCC(=O)O; CN(C)[CH]CCCC(=O)O + [H]; 384
bromo: O=C(O)CCCCBr; O=C(O)CCC[CH]Br + [H]; 414
methoxycarbonyl: COC(=O)CCCCC(=O)O; COC(=O)[CH]CCCC(=O)O + [H]; 392

Proton affinity

substituent: molecule; product; proton affinity (kJ/mol)
vinyl: C=Cc1nc(C(C)=O)c[nH]1; C=Cc1[nH]cc(C(C)=O)[nH+]1; 949
ethyl: CCc1nc(C(C)=O)c[nH]1; CCc1[nH]cc(C(C)=O)[nH+]1; 962
tert-butyl: CC(=O)c1c[nH]c(C(C)(C)C)n1; CC(=O)c1c[nH]c(C(C)(C)C)[nH+]1; 970
phenyl: CC(=O)c1c[nH]c(-c2ccccc2)n1; CC(=O)c1c[nH]c(-c2ccccc2)[nH+]1; 962
mercapto: CC(=O)c1c[nH]c(S)n1; CC(=O)c1c[nH]c(S)[nH+]1; 931
cyano: CC(=O)c1c[nH]c(C#N)n1; CC(=O)c1c[nH]c(C#N)[nH+]1; 872
chloro: CC(=O)c1c[nH]c(Cl)n1; CC(=O)c1c[nH]c(Cl)[nH+]1; 911
trifluoromethyl: CC(=O)c1c[nH]c(C(F)(F)F)n1; CC(=O)c1c[nH]c(C(F)(F)F)[nH+]1; 887
methylthio: CSc1nc(C(C)=O)c[nH]1; CSc1[nH]cc(C(C)=O)[nH+]1; 948
methoxycarbonyl: COC(=O)c1nc(C(C)=O)c[nH]1; COC(=O)c1[nH]cc(C(C)=O)[nH+]1; 927
acetamido: CC(=O)Nc1nc(C(C)=O)c[nH]1; CC(=O)Nc1[nH]cc(C(C)=O)[nH+]1; 945
benzyl: CC(=O)c1c[nH]c(Cc2ccccc2)n1; CC(=O)c1c[nH]c(Cc2ccccc2)[nH+]1; 970
formyl: CC(=O)c1c[nH]c(C=O)n1; CC(=O)c1c[nH]c(C=O)[nH+]1; 893
H: CC(=O)c1c[nH]cn1; CC(=O)c1c[nH]c[nH+]1; 932
amino: CC(=O)c1c[nH]c(N)n1; CC(=O)c1c[nH]c(N)[nH+]1; 960
fluoro: CC(=O)c1c[nH]c(F)n1; CC(=O)c1c[nH]c(F)[nH+]1; 893
hydroxymethyl: CC(=O)c1c[nH]c(CO)n1; CC(=O)c1c[nH]c(CO)[nH+]1; 952
dimethylamino: CC(=O)c1c[nH]c(N(C)C)n1; CC(=O)c1c[nH]c(N(C)C)[nH+]1; 984
carbamoyl: CC(=O)c1c[nH]c(C(N)=O)n1; CC(=O)c1c[nH]c(C(N)=O)[nH+]1; 900
ethynyl: C#Cc1nc(C(C)=O)c[nH]1; C#Cc1[nH]cc(C(C)=O)[nH+]1; 933
carboxy: CC(=O)c1c[nH]c(C(=O)O)n1; CC(=O)c1c[nH]c(C(=O)O)[nH+]1; 906
nitro: CC(=O)c1c[nH]c([N+](=O)[O-])n1; CC(=O)c1c[nH]c([N+](=O)[O-])[nH+]1; 862
bromo: CC(=O)c1c[nH]c(Br)n1; CC(=O)c1c[nH]c(Br)[nH+]1; 917
methoxy: COc1nc(C(C)=O)c[nH]1; COc1[nH]cc(C(C)=O)[nH+]1; 940
isopropyl: CC(=O)c1c[nH]c(C(C)C)n1; CC(=O)c1c[nH]c(C(C)C)[nH+]1; 965
cyclopropyl: CC(=O)c1c[nH]c(C2CC2)n1; CC(=O)c1c[nH]c(C2CC2)[nH+]1; 962
acetoxy: CC(=O)Oc1nc(C(C)=O)c[nH]1; CC(=O)Oc1[nH]cc(C(C)=O)[nH+]1; 943
acetyl: CC(=O)c1c[nH]c(C(C)=O)n1; CC(=O)c1c[nH]c(C(C)=O)[nH+]1; 909
aminomethyl: CC(=O)c1c[nH]c(CN)n1; CC(=O)c1c[nH]c(CN)[nH+]1; 965
methyl: CC(=O)c1c[nH]c(C)n1; CC(=O)c1c[nH]c(C)[nH+]1; 954
methylsulfonyl: CC(=O)c1c[nH]c(S(C)(=O)=O)n1; CC(=O)c1c[nH]c(S(C)(=O)=O)[nH+]1; 895
hydroxy: CC(=O)c1c[nH]c(O)n1; CC(=O)c1c[nH]c(O)[nH+]1; 920